## Conformers (computed, gas phase, atoms numbered as in the SMILES, hydrogens last, ±0.004 eV)

### O=C[C@H]1CS[C@@H]2CN(C(=O)c3c[nH]c(S)n3)CN[C@@H]12

| conformer | shape | energy above the lowest (eV) |
| --- | --- | --- |
| 1 | O1-C2-C3-C4 -131°; C7-N8-C9-O10 -2°; N8-C9-C11-C12 -167°; N13-C14-S15-H29 176°; hydrogen bond N18-H···O1 2.26 Å | 0.000 |
| 2 | O1-C2-C3-C4 -129°; C7-N8-C9-O10 -176°; N8-C9-C11-C12 -163°; N13-C14-S15-H29 -166°; hydrogen bond N18-H···O1 2.29 Å | 0.024 |
| 3 | O1-C2-C3-C4 -6°; C7-N8-C9-O10 146°; N8-C9-C11-C12 168°; N13-C14-S15-H29 -173° | 0.040 |
| 4 | O1-C2-C3-C4 -1°; C7-N8-C9-O10 -23°; N8-C9-C11-C12 154°; N13-C14-S15-H29 -158° | 0.042 |
| 5 | O1-C2-C3-C4 -5°; C7-N8-C9-O10 -179°; N8-C9-C11-C12 -161°; N13-C14-S15-H29 -168° | 0.065 |

### O=C[C@H]1CSC[C@@H]2NCCSC[C@]12NO

| conformer | shape | energy above the lowest (eV) |
| --- | --- | --- |
| 1 | O1-C2-C3-C4 -9°; C12-C13-N14-O15 177°; C13-N14-O15-H31 121°; C2 on C3 equatorial; N8 on C7 axial; C12 on C13 equatorial; N14 on C13 axial | 0.000 |
| 2 | O1-C2-C3-C4 -115°; C12-C13-N14-O15 70°; C13-N14-O15-H31 -47°; C2 on C3 equatorial; N8 on C7 axial; C12 on C13 equatorial; N14 on C13 axial; hydrogen bond N14-H···O1 2.24 Å | 0.006 |
| 3 | O1-C2-C3-C4 134°; C12-C13-N14-O15 173°; C13-N14-O15-H31 135°; C2 on C3 equatorial; N8 on C7 axial; C12 on C13 equatorial; N14 on C13 axial | 0.046 |
| 4 | O1-C2-C3-C4 2°; C12-C13-N14-O15 -56°; C13-N14-O15-H31 -122°; C2 on C3 equatorial; N8 on C7 axial; C12 on C13 equatorial; N14 on C13 axial | 0.084 |
| 5 | O1-C2-C3-C4 134°; C12-C13-N14-O15 53°; C13-N14-O15-H31 128°; C2 on C3 equatorial; N8 on C7 axial; C12 on C13 equatorial; N14 on C13 axial | 0.102 |

### O=C[C@H]1CSCO[C@H]1/C=C(/C(=O)O)[C@@H]1CCNC1

| conformer | shape | energy above the lowest (eV) |
| --- | --- | --- |
| 1 | O1-C2-C3-C4 51°; O7-C8-C9-C10 -162°; C9-C10-C11-O12 4°; C10-C11-O13-H27 3°; C9-C10-C14-C15 -115°; C2 on C3 axial; C9 on C8 equatorial; hydrogen bond O13-H···N17 1.72 Å | 0.000 |
| 2 | O1-C2-C3-C4 42°; O7-C8-C9-C10 19°; C9-C10-C11-O12 6°; C10-C11-O13-H27 4°; C9-C10-C14-C15 -118°; C2 on C3 axial; C9 on C8 equatorial; hydrogen bond O13-H···N17 1.70 Å | 0.002 |
| 3 | O1-C2-C3-C4 -145°; O7-C8-C9-C10 -91°; C9-C10-C11-O12 -6°; C10-C11-O13-H27 6°; C9-C10-C14-C15 -106°; C2 on C3 equatorial; C9 on C8 axial; hydrogen bond O13-H···N17 1.71 Å | 0.037 |
| 4 | O1-C2-C3-C4 1°; O7-C8-C9-C10 -132°; C9-C10-C11-O12 180°; C10-C11-O13-H27 180°; C9-C10-C14-C15 -123°; C2 on C3 equatorial; C9 on C8 axial | 0.108 |
| 5 | O1-C2-C3-C4 4°; O7-C8-C9-C10 -105°; C9-C10-C11-O12 -14°; C10-C11-O13-H27 -178°; C9-C10-C14-C15 43°; C2 on C3 equatorial; C9 on C8 axial | 0.123 |

### O=C[C@H]1CSCO[C@H]1/C=C(\C(=O)O)[C@@H]1CCNC1

| conformer | shape | energy above the lowest (eV) |
| --- | --- | --- |
| 1 | O1-C2-C3-C4 -155°; O7-C8-C9-C10 -156°; C9-C10-C11-O12 175°; C10-C11-O13-H27 179°; C9-C10-C14-C15 -123°; C2 on C3 axial; C9 on C8 equatorial | 0.000 |
| 2 | O1-C2-C3-C4 54°; O7-C8-C9-C10 -152°; C9-C10-C11-O12 161°; C10-C11-O13-H27 179°; C9-C10-C14-C15 24°; C2 on C3 axial; C9 on C8 equatorial | 0.038 |
| 3 | O1-C2-C3-C4 43°; O7-C8-C9-C10 -158°; C9-C10-C11-O12 -177°; C10-C11-O13-H27 180°; C9-C10-C14-C15 3°; C2 on C3 axial; C9 on C8 equatorial | 0.038 |
| 4 | O1-C2-C3-C4 -6°; O7-C8-C9-C10 -127°; C9-C10-C11-O12 -31°; C10-C11-O13-H27 180°; C9-C10-C14-C15 127°; C2 on C3 equatorial; C9 on C8 axial | 0.055 |
| 5 | O1-C2-C3-C4 -24°; O7-C8-C9-C10 -140°; C9-C10-C11-O12 -8°; C10-C11-O13-H27 179°; C9-C10-C14-C15 8°; C2 on C3 equatorial; C9 on C8 axial | 0.107 |